Calculated electron affinities of radicals (isolated molecules, 298.15 K, ±2 kJ/mol)

radical: anion; electron affinity (kJ/mol)
CP(C)C1CC(CN)CCC1[N]O: CP(C)C1CC(CN)CCC1[N-]O; 71
CP(C)C1CC(CN)CCC1N[O]: CP(C)C1CC(CN)CCC1N[O-]; 85
CP(C)C1CC(C[NH])CCC1NO: CP(C)C1CC(C[NH-])CCC1NO; 97